## Calculated enthalpies of homolysis (isolated molecules, 298.15 K, machine-learned potential, ±0.5 kcal/mol)

### C#Cc1cc(Cc2ccccc2)n[nH]1

bond: radicals formed; enthalpy of homolysis (kcal/mol)
- C-H: C#Cc1cc([CH]c2ccccc2)n[nH]1 + hydrogen atom, [H]; 83.4
- C-C: C#Cc1cc([CH2])n[nH]1 + phenyl radical, [c]1ccccc1; 93.0
- C-C: C#Cc1c[c]n[nH]1 + benzyl radical, [CH2]c1ccccc1; 97.1
- N-H: C#CC1=CC(Cc2ccccc2)=N[N]1 + hydrogen atom, [H]; 102.3
- C-H: C#Cc1cc(Cc2c[c]ccc2)n[nH]1 + hydrogen atom, [H]; 112.5
- C-H: C#Cc1cc(Cc2[c]cccc2)n[nH]1 + hydrogen atom, [H]; 112.6
- C-H: C#Cc1cc(Cc2cc[c]cc2)n[nH]1 + hydrogen atom, [H]; 112.9
- C-H: C#Cc1[c]c(Cc2ccccc2)n[nH]1 + hydrogen atom, [H]; 121.4
- C-H: [C]#Cc1cc(Cc2ccccc2)n[nH]1 + hydrogen atom, [H]; 127.8
- C-C: [C]#C + [c]1cc(Cc2ccccc2)n[nH]1; 146.1

### C#Cc1cc(Cl)n[nH]1

- C-Cl: C#Cc1c[c]n[nH]1 + chlorine atom, [Cl]; 99.5
- N-H: C#CC1=CC(Cl)=N[N]1 + hydrogen atom, [H]; 102.5
- C-H: C#Cc1[c]c(Cl)n[nH]1 + hydrogen atom, [H]; 122.7
- C-H: [C]#Cc1cc(Cl)n[nH]1 + hydrogen atom, [H]; 129.7
- C-C: [C]#C + Clc1c[c][nH]n1; 145.9

### C#Cc1cc(F)[nH]n1

- N-H: C#CC1=N[N]C(F)=C1 + hydrogen atom, [H]; 98.7
- C-H: C#Cc1[c]c(F)[nH]n1 + hydrogen atom, [H]; 122.8
- C-F: C#Cc1c[c][nH]n1 + fluorine atom, [F]; 127.8
- C-H: [C]#Cc1cc(F)[nH]n1 + hydrogen atom, [H]; 131.6
- C-C: [C]#C + Fc1c[c]n[nH]1; 142.6

### C#Cc1cc(F)n[nH]1

- N-H: C#CC1=CC(F)=N[N]1 + hydrogen atom, [H]; 102.9
- C-H: C#Cc1[c]c(F)n[nH]1 + hydrogen atom, [H]; 122.9
- C-F: C#Cc1c[c]n[nH]1 + fluorine atom, [F]; 129.3
- C-H: [C]#Cc1cc(F)n[nH]1 + hydrogen atom, [H]; 129.8
- C-C: [C]#C + Fc1c[c][nH]n1; 145.9